Computed isomers (gas phase, 298.15 K, from a machine-learned potential, ±1.8 kJ/mol):

**C13H13N7O**

isomer	ΔH relative to the lowest isomer listed (kJ/mol)
Cc1nc(COc2cn[nH]n2)ccc1/C=C\c1ncn[nH]1	0
Cc1nc(COc2cn[nH]n2)ccc1/C=C/c1ncn[nH]1	13

**C10H12NOP**

isomer	ΔH relative to the lowest isomer listed (kJ/mol)
CP(C)(=O)Cc1ccc(C#N)cc1	0
CP(C)(=O)c1cccc(CC#N)c1	13
CP(C)c1ccc(-c2ccco2)[nH]1	195
CP(C)CC(=C=O)c1ccncc1	225
COCC[P@@H]c1ccc(C#N)cc1	237